A relaxed molecule, computed positions (Å). Atoms in the order of the SMILES, hydrogens last

**C=C(C)CC([SiH3])=S**

Double bonds: C1=C2, C5=S7

Angles: C1–C2–C3 123°, C1–C2–C4 121°, C3–C2–C4 116°, C2–C4–C5 110°, C4–C5–Si6 119°, C4–C5–S7 122°, Si6–C5–S7 119°

atom x y z
C1 -1.817 -0.466 -0.558
C2 -0.954 -0.187 0.421
C3 -0.624 -1.156 1.515
C4 -0.224 1.137 0.468
C5 1.226 0.940 0.095
Si6 1.642 0.259 -1.618
S7 2.441 1.208 1.141
H8 -2.042 0.253 -1.332
H9 -2.324 -1.421 -0.599
H10 -1.162 -2.093 1.385
H11 0.445 -1.369 1.542
H12 -0.886 -0.734 2.487
H13 -0.679 1.822 -0.251
H14 -0.282 1.577 1.465
H15 0.617 0.683 -2.595
H16 1.659 -1.214 -1.549
H17 2.963 0.765 -2.017